# Interaction energies (computed, isolated molecules, molecules kept rigid in the shapes that they have in contact, zero with the same shapes far apart, ±0.1 kcal/mol)

## c1cnc[nH]1 and cyclopentadiene, C1=CCC=C1, N···C

distance (Å),energy (kcal/mol)
2.94,-3.0
3.14,-5.1
3.34,-5.6
3.54,-5.3
3.74,-4.7
4.04,-3.7
4.34,-2.8
4.84,-1.8
5.34,-1.1
6.34,-0.5
7.34,-0.3
9.34,-0.1

## O=C=C(O)CF and acetic acid, CC(=O)O, H···O

distance (Å),energy (kcal/mol)
1.44,-4.2
1.64,-10.9
1.84,-12.3
2.04,-11.5
2.24,-9.9
2.54,-7.4
2.84,-5.2
3.34,-2.9
3.84,-1.7
4.84,-0.7
5.84,-0.3
7.84,-0.1